Bonds broken and formed, calculated (gas phase, 298.15 K, bond dissociation enthalpies in kJ/mol, from a machine-learned potential, ±2 kJ/mol)

O=C(OCCCO)OCOC(F)(F)F + [H][H] → OCCCO + O=COCOC(F)(F)F: ΔH 13 kJ/mol
  broken: O-C in O=C(OCCCO)OCOC(F)(F)F 431, H-H in [H][H] 435
  formed: O-H in OCCCO 442, C-H in O=COCOC(F)(F)F 411